# Conformers (computed, gas phase, atoms numbered as in the SMILES, hydrogens last, ±0.1 kcal/mol)

## O=Cc1ccc(-c2ccc(C(F)(F)F)cc2)[nH]1

conformer: shape, energy above the lowest (kcal/mol)
1: O1-C2-C3-C4 179°; C5-C6-C7-C8 155°; C9-C10-C11-F12 25°, 0.00
2: O1-C2-C3-C4 0°; C5-C6-C7-C8 -26°; C9-C10-C11-F12 -156°, 4.08

## O=Cc1ccc(Br)[nH]1

1: O1-C2-C3-C4 -180°, 0.00
2: O1-C2-C3-C4 0°, 3.87